Enthalpies of isomers (computed, gas phase, 298.15 K):

C11H12O (±2 kJ/mol)

isomer,enthalpy above the lowest of these (kJ/mol)
C=Cc1cccc(CCC=O)c1,0
C=CCCc1cccc(C=O)c1,0
O=Cc1cccc(CC2CC2)c1,26
C=Cc1cccc(/C=C/OC)c1,69
CC#Cc1cccc(CCO)c1,79
C#Cc1cccc(CCCO)c1,99
CC#CCc1cccc(CO)c1,100
C#CCc1cccc(CCO)c1,106
C#CCCc1cccc(CO)c1,111
CC#CCc1cccc(OC)c1,122
C#CCCc1cccc(OC)c1,136
C#Cc1cccc(CCOC)c1,141

C6H8ClNO3S (±0.9 kJ/mol)

isomer,enthalpy above the lowest of these (kJ/mol)
C[S@@](=O)[C@H]1C(=O)NC(=O)[C@@H]1CCl,0
C[S@@](=O)[C@@H]1C(=O)NC(=O)[C@H]1CCl,4
C[S@@](=O)[C@@H]1C(=O)NC(=O)[C@@H]1CCl,10
C[S@@](=O)[C@H]1C(=O)NC(=O)[C@H]1CCl,14

C10H12N2OS (±1 kJ/mol)

isomer,enthalpy above the lowest of these (kJ/mol)
C=C[C@@H](N/C=C\c1cccs1)C(N)=O,0
C=C[C@@H](N/C=C/c1cccs1)C(N)=O,1